## Conformers (calculated, isolated molecules, atoms numbered as in the SMILES, hydrogens last, ±0.4 kJ/mol)

### CN(COc1ccccc1)C(=O)C[C@@H]1CO1

conformer  shape                                                                                          relative energy (kJ/mol)
1          C1-N2-C3-O4 55°; N2-C3-O4-C5 68°; C3-O4-C5-C6 14°; C1-N2-C11-O12 176°; N2-C11-C13-C14 94°      0.00
2          C1-N2-C3-O4 83°; N2-C3-O4-C5 -178°; C3-O4-C5-C6 177°; C1-N2-C11-O12 9°; N2-C11-C13-C14 -88°    2.91
3          C1-N2-C3-O4 53°; N2-C3-O4-C5 68°; C3-O4-C5-C6 13°; C1-N2-C11-O12 -179°; N2-C11-C13-C14 -73°    2.97
4          C1-N2-C3-O4 56°; N2-C3-O4-C5 70°; C3-O4-C5-C6 -170°; C1-N2-C11-O12 179°; N2-C11-C13-C14 -179°  3.31
5          C1-N2-C3-O4 50°; N2-C3-O4-C5 67°; C3-O4-C5-C6 12°; C1-N2-C11-O12 180°; N2-C11-C13-C14 -165°    4.03

### CN(C)[C@@H]1C[C@@](N(C)CO)(C(C)(F)F)C[C@]1(O)COC=O

conformer  shape                                                                                                                              relative energy (kJ/mol)
1          C1-N2-C4-C5 -175°; C5-C6-N7-C8 -180°; C6-N7-C9-O10 -97°; N7-C9-O10-H36 -45°; C5-C6-C11-C12 -73°; hydrogen bond O10-H···O21 2.04 Å  0.00
2          C1-N2-C4-C5 -52°; C5-C6-N7-C8 -153°; C6-N7-C9-O10 -68°; N7-C9-O10-H36 -51°; C5-C6-C11-C12 -71°; hydrogen bond O10-H···O21 2.04 Å   2.72
3          C1-N2-C4-C5 -55°; C5-C6-N7-C8 -177°; C6-N7-C9-O10 -143°; N7-C9-O10-H36 38°; C5-C6-C11-C12 -74°; hydrogen bond O10-H···O21 2.06 Å   8.29
4          C1-N2-C4-C5 -169°; C5-C6-N7-C8 31°; C6-N7-C9-O10 68°; N7-C9-O10-H36 -129°; C5-C6-C11-C12 -69°; hydrogen bond O10-H···O21 1.87 Å    18.05
5          C1-N2-C4-C5 -174°; C5-C6-N7-C8 -65°; C6-N7-C9-O10 -66°; N7-C9-O10-H36 -79°; C5-C6-C11-C12 -178°                                    30.64

### COC(=O)/C=C\[C@@H](O)C=O

conformer  shape                                                                                                                        relative energy (kJ/mol)
1          C1-O2-C3-O4 0°; O2-C3-C5-C6 -169°; C5-C6-C7-O8 159°; C6-C7-O8-H17 123°; C6-C7-C9-O10 -122°; hydrogen bond O8-H···O10 2.02 Å  0.00
2          C1-O2-C3-O4 0°; O2-C3-C5-C6 171°; C5-C6-C7-O8 62°; C6-C7-O8-H17 -71°; C6-C7-C9-O10 27°; hydrogen bond O8-H···O4 1.90 Å       6.84
3          C1-O2-C3-O4 1°; O2-C3-C5-C6 10°; C5-C6-C7-O8 158°; C6-C7-O8-H17 122°; C6-C7-C9-O10 -122°; hydrogen bond O8-H···O10 2.02 Å    9.83
4          C1-O2-C3-O4 -1°; O2-C3-C5-C6 -170°; C5-C6-C7-O8 -64°; C6-C7-O8-H17 67°; C6-C7-C9-O10 32°; hydrogen bond O8-H···O4 1.92 Å     11.02

### CO[C@@H]1CC[C@@H](OC[C@@H]2CC[C@H]3CCC[C@H]3OC2)N1

conformer  shape                                                                      relative energy (kJ/mol)
1          C1-O2-C3-C4 177°; C5-C6-O7-C8 -176°; C6-O7-C8-C9 173°; O7-C8-C9-C10 178°   0.00
2          C1-O2-C3-C4 178°; C5-C6-O7-C8 -177°; C6-O7-C8-C9 169°; O7-C8-C9-C10 -68°   0.66
3          C1-O2-C3-C4 178°; C5-C6-O7-C8 -173°; C6-O7-C8-C9 172°; O7-C8-C9-C10 -60°   2.77
4          C1-O2-C3-C4 -179°; C5-C6-O7-C8 -166°; C6-O7-C8-C9 -177°; O7-C8-C9-C10 67°  6.59
5          C1-O2-C3-C4 -179°; C5-C6-O7-C8 -168°; C6-O7-C8-C9 172°; O7-C8-C9-C10 -60°  15.67